**Conformers (computed, gas phase, atoms numbered as in the SMILES, hydrogens last, from a machine-learned potential, ±0.1 kcal/mol)**

NCC(=O)C(=O)c1ccc(N)cc1:

conformer  shape                                                                                       energy above the lowest (kcal/mol)
1          H14-N1-C2-C3 61°; N1-C2-C3-O4 0°; C2-C3-C5-O6 41°; C3-C5-C7-C8 3°; C9-C10-N11-H20 -159°     0.00
2          H14-N1-C2-C3 -51°; N1-C2-C3-O4 3°; C2-C3-C5-O6 40°; C3-C5-C7-C8 4°; C9-C10-N11-H20 23°      0.05
3          H14-N1-C2-C3 150°; N1-C2-C3-O4 -11°; C2-C3-C5-O6 -39°; C3-C5-C7-C8 -5°; C9-C10-N11-H20 23°  1.02

Nc1ccc(C(=O)C(=O)B(O)O)cc1:

conformer  shape                                                                                                                         energy above the lowest (kcal/mol)
1          H15-N1-C2-C3 161°; C4-C5-C6-O7 7°; C5-C6-C8-O9 23°; C6-C8-B10-O11 175°; C8-B10-O11-H19 2°; hydrogen bond O12-H···O7 1.95 Å    0.00
2          H15-N1-C2-C3 161°; C4-C5-C6-O7 5°; C5-C6-C8-O9 35°; C6-C8-B10-O11 160°; C8-B10-O11-H19 179°; hydrogen bond O12-H···O7 1.91 Å  1.28
3          H15-N1-C2-C3 -159°; C4-C5-C6-O7 179°; C5-C6-C8-O9 56°; C6-C8-B10-O11 -164°; C8-B10-O11-H19 0°                                 2.56